Calculated reaction thermochemistry (isolated molecules, 298.15 K, ±3 kJ/mol)

reaction	type	ΔH (kJ/mol)	ΔG (kJ/mol)
NC1CCCCC1OCCl + hydrogen chloride (Cl) = COC1CCCCC1N + chlorine (ClCl)	reverse of the chlorination of a saturated carbon	137	133
COC1CCCCC1(N)Cl + hydrogen chloride (Cl) = COC1CCCCC1N + chlorine (ClCl)	reverse of the chlorination of a saturated carbon	149	145